## Computed electron affinities of radicals (gas phase, 298.15 K, machine-learned potential, ±0.02 eV)

radical	anion	electron affinity (eV)
C=C[C](C#N)OC=N	C=C[C-](C#N)OC=N	2.066
C=CC(C[O])OC=N	C=CC(C[O-])OC=N	2.295